**Computed conformers (gas phase, atoms numbered as in the SMILES, hydrogens last, ±0.1 kcal/mol)**

**CS[C@]1(CO)CC[C@@H]1Oc1ccc[nH]1**

| conformer | shape | ΔE (kcal/mol) |
| --- | --- | --- |
| 1 | C1-S2-C3-C4 67°; S2-C3-C4-O5 52°; C3-C4-O5-H20 -47°; C7-C8-O9-C10 147°; C8-O9-C10-C11 -129°; hydrogen bond N14-H···O5 1.94 Å | 0.00 |
| 2 | C1-S2-C3-C4 59°; S2-C3-C4-O5 51°; C3-C4-O5-H20 -31°; C7-C8-O9-C10 164°; C8-O9-C10-C11 10° | 2.18 |
| 3 | C1-S2-C3-C4 64°; S2-C3-C4-O5 57°; C3-C4-O5-H20 -41°; C7-C8-O9-C10 74°; C8-O9-C10-C11 0° | 2.28 |
| 4 | C1-S2-C3-C4 -66°; S2-C3-C4-O5 -58°; C3-C4-O5-H20 46°; C7-C8-O9-C10 78°; C8-O9-C10-C11 3° | 2.72 |
| 5 | C1-S2-C3-C4 66°; S2-C3-C4-O5 57°; C3-C4-O5-H20 -45°; C7-C8-O9-C10 78°; C8-O9-C10-C11 1° | 3.10 |

**CS[C@]1(COB(O)O)C[C@H](N)CSCc2cc(CC(=O)O)ccc21**

| conformer | shape | ΔE (kcal/mol) |
| --- | --- | --- |
| 1 | C1-S2-C3-C4 -67°; S2-C3-C4-O5 -66°; C3-C4-O5-B6 92°; C4-O5-B6-O7 -151°; O5-B6-O7-H30 15° | 0.00 |
| 2 | C1-S2-C3-C4 -71°; S2-C3-C4-O5 -60°; C3-C4-O5-B6 102°; C4-O5-B6-O7 14°; O5-B6-O7-H30 -180° | 2.33 |
| 3 | C1-S2-C3-C4 50°; S2-C3-C4-O5 43°; C3-C4-O5-B6 146°; C4-O5-B6-O7 174°; O5-B6-O7-H30 177° | 5.05 |
| 4 | C1-S2-C3-C4 -74°; S2-C3-C4-O5 -174°; C3-C4-O5-B6 -141°; C4-O5-B6-O7 -178°; O5-B6-O7-H30 -180° | 5.17 |
| 5 | C1-S2-C3-C4 -172°; S2-C3-C4-O5 -177°; C3-C4-O5-B6 -132°; C4-O5-B6-O7 -1°; O5-B6-O7-H30 -179° | 9.40 |

**CS[C@]1(COB(O)O)C[C@@H](N)CSCc2cc(CC(=O)O)ccc21**

| conformer | shape | ΔE (kcal/mol) |
| --- | --- | --- |
| 1 | C1-S2-C3-C4 79°; S2-C3-C4-O5 -65°; C3-C4-O5-B6 -109°; C4-O5-B6-O7 13°; O5-B6-O7-H30 12°; hydrogen bond O7-H···N11 1.83 Å | 0.00 |
| 2 | C1-S2-C3-C4 -174°; S2-C3-C4-O5 -180°; C3-C4-O5-B6 -106°; C4-O5-B6-O7 -6°; O5-B6-O7-H30 180° | 5.22 |
| 3 | C1-S2-C3-C4 -92°; S2-C3-C4-O5 59°; C3-C4-O5-B6 -121°; C4-O5-B6-O7 -6°; O5-B6-O7-H30 180° | 6.40 |
| 4 | C1-S2-C3-C4 -81°; S2-C3-C4-O5 -172°; C3-C4-O5-B6 -141°; C4-O5-B6-O7 3°; O5-B6-O7-H30 179° | 6.90 |
| 5 | C1-S2-C3-C4 -80°; S2-C3-C4-O5 54°; C3-C4-O5-B6 -166°; C4-O5-B6-O7 177°; O5-B6-O7-H30 180° | 12.69 |

**CS[C@]1(COc2cc[nH]c2)CCCN(C(=O)O)C1**

| conformer | shape | ΔE (kcal/mol) |
| --- | --- | --- |
| 1 | C1-S2-C3-C4 -64°; S2-C3-C4-O5 -179°; C3-C4-O5-C6 -179°; C4-O5-C6-C7 -6°; C13-N14-C15-O16 7° | 0.00 |
| 2 | C1-S2-C3-C4 78°; S2-C3-C4-O5 -73°; C3-C4-O5-C6 -177°; C4-O5-C6-C7 -2°; C13-N14-C15-O16 -7° | 1.03 |
| 3 | C1-S2-C3-C4 -139°; S2-C3-C4-O5 -174°; C3-C4-O5-C6 -180°; C4-O5-C6-C7 178°; C13-N14-C15-O16 -8° | 1.87 |
| 4 | C1-S2-C3-C4 -72°; S2-C3-C4-O5 69°; C3-C4-O5-C6 179°; C4-O5-C6-C7 -179°; C13-N14-C15-O16 -172° | 2.80 |
| 5 | C1-S2-C3-C4 41°; S2-C3-C4-O5 52°; C3-C4-O5-C6 176°; C4-O5-C6-C7 6°; C13-N14-C15-O16 179° | 2.95 |

**CS[C@]1(Cl)C[C@H]1Cl**

| conformer | shape | ΔE (kcal/mol) |
| --- | --- | --- |
| 1 | C1-S2-C3-Cl4 -67° | 0.00 |
| 2 | C1-S2-C3-Cl4 72° | 0.61 |

**CS[C@]1(Cl)C[C@@H]1Cl**

| conformer | shape | ΔE (kcal/mol) |
| --- | --- | --- |
| 1 | C1-S2-C3-Cl4 -67° | 0.00 |
| 2 | C1-S2-C3-Cl4 69° | 1.19 |